**Proton affinities (calculated, isolated molecules, 298.15 K, ±0.5 kcal/mol)**

**C=Cc1cccc(S(C)(=O)=O)c1C(C)=O**

ion formed: atom; proton affinity (kcal/mol)
- C=Cc1cccc(S(C)(=O)=O)c1C(C)=[OH+]: O; 206.3
- C=Cc1cccc(S(C)(=O)=[OH+])c1C(C)=O: O; 205.0

**CC(=O)CC(=O)OCF**

- CC(=[OH+])CC(=O)OCF: O; 203.5
- CC(=O)CC(=[OH+])OCF: O; 203.4

**Nc1ccc(C(C(=O)O)C(=O)O)cc1**

- [NH3+]c1ccc(C(C(=O)O)C(=O)O)cc1: N; 209.7
- Nc1ccc(C(C(=O)O)C(O)=[OH+])cc1: O; 208.7

**COC(=O)C(C)CS**

- COC(=[OH+])C(C)CS: O; 204.9
- C[OH+]C(=O)C(C)CS: O; 190.1

**Oc1nc(Cc2ccccc2)cs1**

- Oc1[nH+]c(Cc2ccccc2)cs1: N; 221.4
- [OH2+]c1nc(Cc2ccccc2)cs1: O; 167.9

**C[Si](C)(C)CC(=O)CC(O)C(F)(F)F**

- C[Si](C)(C)CC(=[OH+])CC(O)C(F)(F)F: O; 211.6

**COc1ccc(C2CCC(=O)N2)cc1**

- COc1ccc(C2CCC(=[OH+])N2)cc1: O; 217.7
- C[OH+]c1ccc(C2CCC(=O)N2)cc1: O; 185.5

**C#CC=COC**

- C#CC=C[OH+]C: O; 184.6

**N#Cc1c[nH]cc1N**

- N#Cc1c[nH]cc1[NH3+]: N; 207.1
- [NH+]#Cc1c[nH]cc1N: N; 203.2

**CN(C)N1CCN(CN)CC1**

- CN(C)N1CC[NH+](CN)CC1: N; 234.5
- CN(C)[NH+]1CCN(CN)CC1: N; 231.4
- C[NH+](C)N1CCN(CN)CC1: N; 229.3

**C=Cn1ccnc1**

- C=Cn1cc[nH+]c1: N; 227.2